# Calculated reaction thermochemistry (gas phase, 298.15 K, machine-learned potential, ±2 kJ/mol)

reaction: type | heat of reaction (kJ/mol)
C1NC2COC2O1 + ClCl → ClC12COC1OCN2 + Cl: chlorination of a saturated carbon | -125.5
C1NC2COC2O1 + ClCl → ClC12OCNC1CO2 + Cl: chlorination of a saturated carbon | -131.2
C1NC2COCC12 + ClCl → ClC12CNC1COC2 + Cl: chlorination of a saturated carbon | -130.2
C1NC2COCC12 + ClCl → ClC1OCC2NCC21 + Cl: chlorination of a saturated carbon | -145.1